Calculated reaction enthalpies from bond strengths (gas phase, 298.15 K, bond dissociation enthalpies in kJ/mol, machine-learned potential, ±2 kJ/mol):

C=Cc1cccc(C(=O)CCl)c1 + Cl -> C=Cc1ccc(Cl)c(C(=O)CCl)c1 + [H][H]: ΔH 77 kJ/mol
  broken: C-H in C=Cc1cccc(C(=O)CCl)c1 471, Cl-H in Cl 431
  formed: C-Cl in C=Cc1ccc(Cl)c(C(=O)CCl)c1 390, H-H in [H][H] 435

C=Cc1cccc(C(=O)CSC)c1 + [H][H] -> CSC + C=Cc1cccc(C=O)c1: ΔH -16 kJ/mol
  broken: C-C in C=Cc1cccc(C(=O)CSC)c1 321, H-H in [H][H] 435
  formed: C-H in CSC 391, C-H in C=Cc1cccc(C=O)c1 381

CC(=O)CC(=O)c1cccc(C#N)c1 + [H][H] -> N#Cc1cccc(C(=O)CC=O)c1 + C: ΔH -17 kJ/mol
  broken: C-C in CC(=O)CC(=O)c1cccc(C#N)c1 361, H-H in [H][H] 435
  formed: C-H in N#Cc1cccc(C(=O)CC=O)c1 375, C-H in C 438